Tautomers (computed, gas phase, 298.15 K, from a machine-learned potential, ±0.014 eV):

| tautomer A | tautomer B | ΔH (A to B) (eV) | ΔG (A to B) (eV) |
| --- | --- | --- | --- |
| NC(=O)CP | NC(O)=CP | 0.752 | 0.799 |
| NC(=O)CP | N=C(O)CP | 0.495 | 0.526 |
| NC(=O)CPC=O | N=C(O)CPC=O | 0.575 | 0.605 |
| NC(=O)CPC=O | NC(O)=CPC=O | 0.830 | 0.811 |
| NC(=O)PCC(=O)O | N=C(O)PCC(=O)O | 0.558 | 0.554 |
| NC(=O)PCC(=O)O | N=C(O)PC=C(O)O | 1.423 | 1.437 |
| NC(=O)PCC(=O)O | NC(=O)PC=C(O)O | 0.708 | 0.723 |
| O=C(O)CCP | OC(O)=CCP | 1.099 | 1.086 |
| O=C(O)CP[N+](=O)[O-] | O=[N+]([O-])PC=C(O)O | 0.712 | 0.749 |
| O=CCPC1CC1 | OC=CPC1CC1 | 0.311 | 0.323 |